Calculated positions (Å), relaxed positions (Å), forces (kcal/mol/Å, ±0.2) and work on the way back, half of force times distance (kcal/mol), a distorted molecule. Atoms in the order of the SMILES, hydrogens last

CC#C/N=C\C=C\c1ccc([N+](=O)[O-])cc1:

C1: at (-2.694, 4.034, 2.363); relaxed (-2.697, 4.006, 2.323); force (0.2, -23.1, -64.7); work (1.6)
C2: at (-2.181, 3.770, 0.939); relaxed (-2.124, 3.818, 0.994); force (-15.7, 14.2, 79.3); work (2.1)
C3: at (-1.600, 3.706, -0.106); relaxed (-1.660, 3.665, -0.113); force (14.5, -6.8, -45.3); work (-0.1)
N4: at (-1.102, 3.692, -1.372); relaxed (-1.192, 3.624, -1.375); force (17.5, -53.4, -4.8); work (1.0)
C5: at (-0.544, 2.554, -1.805); relaxed (-0.557, 2.581, -1.789); force (-3.8, 27.9, 3.5); work (0.4)
C6: at (-0.305, 1.305, -1.053); relaxed (-0.273, 1.386, -1.021); force (-8.4, 38.4, 23.2); work (1.8)
C7: at (0.465, 0.309, -1.560); relaxed (0.403, 0.358, -1.565); force (-54.8, 104.1, -74.3); work (4.4)
C8: at (0.734, -0.870, -0.972); relaxed (0.751, -0.898, -0.905); force (51.2, -117.1, 67.3); work (4.3)
C9: at (0.470, -1.134, 0.425); relaxed (0.438, -1.161, 0.435); force (3.2, -37.4, 6.4); work (0.5)
C10: at (0.809, -2.396, 1.076); relaxed (0.782, -2.367, 1.021); force (-6.4, 43.4, -81.7); work (3.0)
C11: at (1.409, -3.332, 0.209); relaxed (1.446, -3.314, 0.253); force (-1.4, 29.5, 51.7); work (1.4)
N12: at (1.805, -4.607, 0.892); relaxed (1.812, -4.595, 0.870); force (-49.3, 73.7, 35.0); work (-0.1)
O13: at (1.507, -4.773, 2.077); relaxed (1.512, -4.764, 2.043); force (1.6, 3.4, -13.4); work (0.2)
O14: at (2.385, -5.344, 0.208); relaxed (2.391, -5.414, 0.172); force (56.8, -83.4, -52.3); work (4.0)
C15: at (1.827, -3.032, -1.093); relaxed (1.775, -3.093, -1.073); force (-8.6, -46.1, -0.8); work (1.6)
C16: at (1.461, -1.869, -1.724); relaxed (1.424, -1.878, -1.643); force (-50.8, -0.8, 164.4); work (7.6)
H17: at (-2.722, 5.074, 2.523); relaxed (-2.777, 5.064, 2.564); force (-6.0, 28.5, 2.7); work (0.1)
H18: at (-3.684, 3.603, 2.420); relaxed (-3.695, 3.573, 2.367); force (-5.1, 1.5, 6.3); work (-0.2)
H19: at (-2.075, 3.617, 3.116); relaxed (-2.088, 3.524, 3.086); force (15.7, -15.4, 10.9); work (0.5)
H20: at (-0.153, 2.603, -2.847); relaxed (-0.207, 2.611, -2.817); force (-8.5, -1.4, 18.7); work (0.5)
H21: at (-0.682, 1.347, 0.003); relaxed (-0.630, 1.365, 0.000); force (9.2, -6.9, -26.0); work (0.2)
H22: at (0.657, 0.469, -2.657); relaxed (0.727, 0.451, -2.597); force (7.9, -10.7, 26.1); work (1.2)
H23: at (-0.077, -0.410, 1.028); relaxed (-0.076, -0.420, 1.028); force (7.0, -1.2, -6.1); work (0.0)
H24: at (0.566, -2.633, 2.088); relaxed (0.549, -2.583, 2.051); force (-0.9, 0.8, 7.2); work (-0.1)
H25: at (2.287, -3.872, -1.625); relaxed (2.293, -3.856, -1.631); force (1.3, 14.2, 2.2); work (0.1)
H26: at (1.679, -1.702, -2.643); relaxed (1.673, -1.685, -2.678); force (33.6, 24.3, -135.6); work (2.5)

Sum of the work: 38.5 kcal/mol. Energy above the relaxed shape: 37.3 kcal/mol